# Electron affinities of radicals, computed (gas phase, 298.15 K, from a machine-learned potential, ±2 kJ/mol)

radical: anion; electron affinity (kJ/mol)
- O=C1[CH]CC(S)CC1F: O=C1[CH-]CC(S)CC1F; 212.6
- O=C1CCC([S])CC1F: O=C1CCC([S-])CC1F; 248.6
- O=C1CCC(S)C[C]1F: O=C1CCC(S)C[C-]1F; 179.9